**Bond dissociation enthalpy by substituent (calculated, gas phase, 298.15 K, ±2 kJ/mol)**

| substituent | molecule | product | bond dissociation enthalpy (kJ/mol) |
| --- | --- | --- | --- |
| 4-pyridyl | CC(=O)SCc1ccncc1 | [CH2]C(=O)SCc1ccncc1 + [H] | 406 |
| methylsulfinyl | CC(=O)SCS(C)=O | [CH2]C(=O)SCS(C)=O + [H] | 409 |
| ethyl | CCCSC(C)=O | [CH2]C(=O)SCCC + [H] | 406 |
| acetoxy | CC(=O)OCSC(C)=O | [CH2]C(=O)SCOC(C)=O + [H] | 412 |
| cyanomethyl | CC(=O)SCCC#N | [CH2]C(=O)SCCC#N + [H] | 406 |
| 4-cyanophenyl | CC(=O)SCc1ccc(C#N)cc1 | [CH2]C(=O)SCc1ccc(C#N)cc1 + [H] | 406 |
| trifluoromethoxy | CC(=O)SCOC(F)(F)F | [CH2]C(=O)SCOC(F)(F)F + [H] | 409 |
| benzyl | CC(=O)SCCc1ccccc1 | [CH2]C(=O)SCCc1ccccc1 + [H] | 406 |
| difluoromethyl | CC(=O)SCC(F)F | [CH2]C(=O)SCC(F)F + [H] | 406 |
| vinyl | C=CCSC(C)=O | [CH2]C(=O)SCC=C + [H] | 406 |
| methylthio | CSCSC(C)=O | [CH2]C(=O)SCSC + [H] | 406 |
| methylsulfonyl | CC(=O)SCS(C)(=O)=O | [CH2]C(=O)SCS(C)(=O)=O + [H] | 407 |

| substituent | molecule | product | bond dissociation enthalpy (kJ/mol) |
| --- | --- | --- | --- |
| tert-butyl | CC(C)(C)NC(=O)O | CC(C)(C)[N]C(=O)O + [H] | 454 |
| 2-hydroxyethyl | O=C(O)NCCO | O=C(O)[N]CCO + [H] | 453 |
| methoxymethyl | COCNC(=O)O | COC[N]C(=O)O + [H] | 461 |
| trifluoromethoxy | O=C(O)NOC(F)(F)F | O=C(O)[N]OC(F)(F)F + [H] | 398 |
| ethyl | CCNC(=O)O | CC[N]C(=O)O + [H] | 453 |
| aminomethyl | NCNC(=O)O | NC[N]C(=O)O + [H] | 458 |
| formyl | O=CNC(=O)O | O=C[N]C(=O)O + [H] | 497 |
| 4-pyridyl | O=C(O)Nc1ccncc1 | O=C(O)[N]c1ccncc1 + [H] | 426 |
| carboxymethyl | O=C(O)CNC(=O)O | O=C(O)C[N]C(=O)O + [H] | 463 |
| fluoro | O=C(O)NF | O=C(O)[N]F + [H] | 394 |
| propynyl | CC#CNC(=O)O | CC#C[N]C(=O)O + [H] | 388 |
| cyano | N#CNC(=O)O | N#C[N]C(=O)O + [H] | 428 |

| substituent | molecule | product | bond dissociation enthalpy (kJ/mol) |
| --- | --- | --- | --- |
| benzyl | O=[N+]([O-])OCCCc1ccccc1 | O=[N+]([O-])O[CH]CCc1ccccc1 + [H] | 414 |
| 2-hydroxyethyl | O=[N+]([O-])OCCCCO | O=[N+]([O-])O[CH]CCCO + [H] | 412 |
| hydroxy | O=[N+]([O-])OCCO | O=[N+]([O-])O[CH]CO + [H] | 417 |
| tert-butyl | CC(C)(C)CCO[N+](=O)[O-] | CC(C)(C)C[CH]O[N+](=O)[O-] + [H] | 407 |
| dihydroxyboryl | O=[N+]([O-])OCCB(O)O | O=[N+]([O-])O[CH]CB(O)O + [H] | 412 |
| 4-pyridyl | O=[N+]([O-])OCCc1ccncc1 | O=[N+]([O-])O[CH]Cc1ccncc1 + [H] | 414 |
| cyclobutyl | O=[N+]([O-])OCCC1CCC1 | O=[N+]([O-])O[CH]CC1CCC1 + [H] | 413 |
| cyclopropyl | O=[N+]([O-])OCCC1CC1 | O=[N+]([O-])O[CH]CC1CC1 + [H] | 414 |